**Conformers of C[Si](C)(C)[C@@H]1NC[C@@H](NN)C[C@@H](C(=O)O)[C@@H]1C(F)(F)F, calculated (gas phase, atoms numbered as in the SMILES, hydrogens last, from a machine-learned potential, ±0.4 kJ/mol)**

{"conformer": "1", "shape": "C1-Si2-C5-N6 179°; C7-C8-N9-N10 -165°; C8-N9-N10-H36 86°; C11-C12-C13-O14 92°; C12-C13-O15-H41 176°", "energy_above_the_lowest_kj_per_mol": 0.0}
{"conformer": "2", "shape": "C1-Si2-C5-N6 179°; C7-C8-N9-N10 -67°; C8-N9-N10-H36 154°; C11-C12-C13-O14 90°; C12-C13-O15-H41 177°", "energy_above_the_lowest_kj_per_mol": 1.1}
{"conformer": "3", "shape": "C1-Si2-C5-N6 40°; C7-C8-N9-N10 -164°; C8-N9-N10-H36 -90°; C11-C12-C13-O14 108°; C12-C13-O15-H41 178°", "energy_above_the_lowest_kj_per_mol": 3.1}
{"conformer": "4", "shape": "C1-Si2-C5-N6 -70°; C7-C8-N9-N10 -77°; C8-N9-N10-H36 89°; C11-C12-C13-O14 0°; C12-C13-O15-H41 177°", "energy_above_the_lowest_kj_per_mol": 11.8}